# Calculated bond lengths and angles (isolated molecules, atoms numbered as in the SMILES, hydrogens last)

## C[S@@](=O)[C@H]1NC(=O)[C@H]1c1ccncc1

| bond | length (Å) |
| --- | --- |
| C1-S2 | 1.793 |
| S2=O3 | 1.487 |
| S2-C4 | 1.832 |
| C4-N5 | 1.445 |
| N5-C6 | 1.372 |
| C6=O7 | 1.199 |
| C6-C8 | 1.546 |
| C8-C9 | 1.497 |
| C9:C10 | 1.393 |
| C10:C11 | 1.389 |
| C11:N12 | 1.336 |
| N12:C13 | 1.335 |
| C13:C14 | 1.391 |
| C8-C4 | 1.558 |
| C14:C9 | 1.391 |

| angle | value (degrees) |
| --- | --- |
| C1-S2-O3 | 105.8 |
| C1-S2-C4 | 100.2 |
| O3-S2-C4 | 101.9 |
| S2-C4-N5 | 113.3 |
| S2-C4-C8 | 122.2 |
| N5-C4-C8 | 87.9 |
| C4-N5-C6 | 95.7 |
| N5-C6-O7 | 133.2 |
| N5-C6-C8 | 91.1 |
| O7-C6-C8 | 135.7 |
| C6-C8-C9 | 119.8 |
| C6-C8-C4 | 84.6 |
| C9-C8-C4 | 121.4 |
| C8-C9-C10 | 120.8 |

## CS[C@@H]1C(=O)N[C@@H]1C

| bond | length (Å) |
| --- | --- |
| C1-S2 | 1.804 |
| S2-C3 | 1.795 |
| C3-C4 | 1.540 |
| C4=O5 | 1.203 |
| C4-N6 | 1.365 |
| N6-C7 | 1.468 |
| C7-C8 | 1.511 |
| C7-C3 | 1.559 |

| angle | value (degrees) |
| --- | --- |
| C1-S2-C3 | 97.4 |
| S2-C3-C4 | 115.6 |
| S2-C3-C7 | 116.3 |
| C4-C3-C7 | 85.8 |
| C3-C4-O5 | 135.5 |
| C3-C4-N6 | 91.2 |
| O5-C4-N6 | 133.3 |
| C4-N6-C7 | 96.3 |
| N6-C7-C8 | 115.1 |
| N6-C7-C3 | 86.7 |
| C8-C7-C3 | 118.6 |

## CS[C@@H]1C(=O)N[C@@H]1C(C)C

| bond | length (Å) |
| --- | --- |
| C1-S2 | 1.804 |
| S2-C3 | 1.798 |
| C3-C4 | 1.539 |
| C4=O5 | 1.203 |
| C4-N6 | 1.365 |
| N6-C7 | 1.469 |
| C7-C8 | 1.518 |
| C8-C9 | 1.524 |
| C8-C10 | 1.524 |
| C7-C3 | 1.562 |

| angle | value (degrees) |
| --- | --- |
| C1-S2-C3 | 97.5 |
| S2-C3-C4 | 114.7 |
| S2-C3-C7 | 116.9 |
| C4-C3-C7 | 85.7 |
| C3-C4-O5 | 135.4 |
| C3-C4-N6 | 91.4 |
| O5-C4-N6 | 133.2 |
| C4-N6-C7 | 96.1 |
| N6-C7-C8 | 115.8 |
| N6-C7-C3 | 86.7 |
| C8-C7-C3 | 120.0 |
| C7-C8-C9 | 109.8 |
| C7-C8-C10 | 109.8 |
| C9-C8-C10 | 110.7 |

## CS[C@@H]1C(=O)N[C@@H]1C=O

| bond | length (Å) |
| --- | --- |
| C1-S2 | 1.804 |
| S2-C3 | 1.796 |
| C3-C4 | 1.544 |
| C4=O5 | 1.199 |
| C4-N6 | 1.374 |
| N6-C7 | 1.455 |
| C7-C8 | 1.508 |
| C8=O9 | 1.205 |
| C7-C3 | 1.558 |

| angle | value (degrees) |
| --- | --- |
| C1-S2-C3 | 98.3 |
| S2-C3-C4 | 115.2 |
| S2-C3-C7 | 114.6 |
| C4-C3-C7 | 84.5 |
| C3-C4-O5 | 135.1 |
| C3-C4-N6 | 91.7 |
| O5-C4-N6 | 133.2 |
| C4-N6-C7 | 95.0 |
| N6-C7-C8 | 114.3 |
| N6-C7-C3 | 88.2 |
| C8-C7-C3 | 116.8 |
| C7-C8-O9 | 122.5 |